Bonds broken and formed, computed (isolated molecules, 298.15 K, bond dissociation enthalpies in kcal/mol, from a machine-learned potential, ±0.5 kcal/mol):

Cc1ccncc1N(C)C + ClCl → Cl + Cc1ccncc1N(C)CCl: ΔH -33.3 kcal/mol
  broken: H-C in Cc1ccncc1N(C)C 91.9, Cl-Cl in ClCl 57.8
  formed: H-Cl in Cl 103.0, C-Cl in Cc1ccncc1N(C)CCl 80.0

Cc1ccncc1[N+](=O)[O-] + ClCl → O=[N+]([O-])c1cnccc1CCl + Cl: ΔH -24.2 kcal/mol
  broken: C-H in Cc1ccncc1[N+](=O)[O-] 91.9, Cl-Cl in ClCl 57.8
  formed: C-Cl in O=[N+]([O-])c1cnccc1CCl 70.9, H-Cl in Cl 103.0